Deprotonation enthalpies (calculated, gas phase, 298.15 K, ±2 kJ/mol)

**O=[N+]([O-])c1ncccc1S**

{"ion_formed": "O=[N+]([O-])c1ncccc1[S-]", "atom": "S", "deprotonation_enthalpy_kj_per_mol": 1356}

**c1cc(CNC23CCCNC2CCN3)ccn1**

{"ion_formed": "c1cc(C[N-]C23CCCNC2CCN3)ccn1", "atom": "N", "deprotonation_enthalpy_kj_per_mol": 1556}
{"ion_formed": "c1cc(CNC23CCCNC2CC[N-]3)ccn1", "atom": "N", "deprotonation_enthalpy_kj_per_mol": 1560}
{"ion_formed": "c1cc(CNC23CCC[N-]C2CCN3)ccn1", "atom": "N", "deprotonation_enthalpy_kj_per_mol": 1575}

**COc1cccc(N(C)C)c1N**

{"ion_formed": "COc1cccc(N(C)C)c1[NH-]", "atom": "N", "deprotonation_enthalpy_kj_per_mol": 1543}

**CSc1ccc2c(Cc3ccccc3)c[nH]c2c1**

{"ion_formed": "CSc1ccc2c(Cc3ccccc3)c[n-]c2c1", "atom": "N", "deprotonation_enthalpy_kj_per_mol": 1434}

**CC(=O)CC=C(c1ccncc1)C1CC1**

{"ion_formed": "CC(=O)[CH-]C=C(c1ccncc1)C1CC1", "atom": "C", "deprotonation_enthalpy_kj_per_mol": 1408}
{"ion_formed": "[CH2-]C(=O)CC=C(c1ccncc1)C1CC1", "atom": "C", "deprotonation_enthalpy_kj_per_mol": 1494}

**C#CCCC(O)OC**

{"ion_formed": "C#CCCC([O-])OC", "atom": "O", "deprotonation_enthalpy_kj_per_mol": 1506}
{"ion_formed": "[C-]#CCCC(O)OC", "atom": "C", "deprotonation_enthalpy_kj_per_mol": 1551}

**CC(=O)NCC(O)COC(C)=O**

{"ion_formed": "CC(=O)[N-]CC(O)COC(C)=O", "atom": "N", "deprotonation_enthalpy_kj_per_mol": 1455}
{"ion_formed": "[CH2-]C(=O)OCC(O)CNC(C)=O", "atom": "C", "deprotonation_enthalpy_kj_per_mol": 1487}
{"ion_formed": "CC(=O)NCC([O-])COC(C)=O", "atom": "O", "deprotonation_enthalpy_kj_per_mol": 1488}
{"ion_formed": "[CH2-]C(=O)NCC(O)COC(C)=O", "atom": "C", "deprotonation_enthalpy_kj_per_mol": 1518}

**O=C(O)c1c[nH]c2cc(CO)ccc12**

{"ion_formed": "O=C(O)c1c[n-]c2cc(CO)ccc12", "atom": "N", "deprotonation_enthalpy_kj_per_mol": 1392}
{"ion_formed": "O=C([O-])c1c[nH]c2cc(CO)ccc12", "atom": "O", "deprotonation_enthalpy_kj_per_mol": 1427}
{"ion_formed": "O=C(O)c1c[nH]c2cc(C[O-])ccc12", "atom": "O", "deprotonation_enthalpy_kj_per_mol": 1528}

**CC(=O)C1COC(F)C1**

{"ion_formed": "[CH2-]C(=O)C1COC(F)C1", "atom": "C", "deprotonation_enthalpy_kj_per_mol": 1492}
{"ion_formed": "CC(=O)[C-]1COC(F)C1", "atom": "C", "deprotonation_enthalpy_kj_per_mol": 1503}

**C#CCC(=O)N(C)CC=C**

{"ion_formed": "C#C[CH-]C(=O)N(C)CC=C", "atom": "C", "deprotonation_enthalpy_kj_per_mol": 1495}
{"ion_formed": "[C-]#CCC(=O)N(C)CC=C", "atom": "C", "deprotonation_enthalpy_kj_per_mol": 1551}